Calculated tautomeric equilibria (isolated molecules, 298.15 K, machine-learned potential, ±0.02 eV)

tautomer A: tautomer B, ΔH (A to B) (eV), ΔG (A to B) (eV), B at equilibrium (%)
- COC(=O)c1ccc(OC(C)=O)o1: C=C(O)Oc1ccc(C(=O)OC)o1, 1.098, 1.108, <1